# Bonds broken and formed (computed, gas phase, 298.15 K, bond dissociation enthalpies in kcal/mol, from a machine-learned potential, ±0.5 kcal/mol)

CN(C)CC(C)(C)C#N + hydrogen chloride (Cl) -> CN(C)CC(C)(C)Cl + hydrogen cyanide (C#N)
Broken: C-C in CN(C)CC(C)(C)C#N 116.5, Cl-H in hydrogen chloride (Cl) 103.0
Formed: C-Cl in CN(C)CC(C)(C)Cl 83.5, C-H in hydrogen cyanide (C#N) 126.3
ΔH = 219.5 - 209.8 = 9.7 kcal/mol